Calculated positions (Å), a relaxed molecule. Atoms in no particular order

atom x y z
F1 -1.042 1.942 1.805
N2 -1.217 -1.522 -0.101
C3 -0.827 -1.563 -1.502
C4 0.976 0.933 1.121
H5 2.047 1.127 1.112
H6 -1.019 -2.511 -2.004
O7 1.241 -0.471 -0.732
C8 0.657 -1.298 -1.684
O9 -0.288 1.180 -0.924
F10 0.486 3.238 1.006
H11 -2.158 -1.176 0.004
C12 0.275 2.128 1.711
C13 0.522 0.595 -0.271
O14 1.342 -1.799 -2.517
H15 -1.348 -0.782 -2.049
H16 0.795 0.072 1.760
H17 -1.176 -2.441 0.314
F18 0.734 2.349 2.951

Bonds of each atom but hydrogen, with their lengths:
F1: C12 1.333
N2: C3 1.455, H11 1.008, H17 1.009
C3: N2 1.455, H6 1.090, C8 1.518, H15 1.087
C4: H5 1.088, C12 1.506, C13 1.503, H16 1.087
O7: C8 1.390, C13 1.366
C8: C3 1.518, O7 1.390, O14 1.189
O9: C13 1.194
F10: C12 1.332
C12: F1 1.333, C4 1.506, F10 1.332, F18 1.341
C13: C4 1.503, O7 1.366, O9 1.194
O14: C8 1.189
F18: C12 1.341

Double bonds: C8=O14, O9=C13

SMILES: NCC(=O)OC(=O)CC(F)(F)F

Atoms in the order of the SMILES: N2, C3, C8, O14, O7, C13, O9, C4, C12, F18, F10, F1